Reaction enthalpies from bond strengths (calculated, isolated molecules, 298.15 K, bond dissociation enthalpies in kJ/mol, from a machine-learned potential, ±3 kJ/mol)

C=CC(OC)OC(=O)CC(F)(F)F + CCl -> C=CC(OC)OC(C)=O + FC(F)(F)CCl; broken C-C in C=CC(OC)OC(=O)CC(F)(F)F 383.1, C-Cl in CCl 349.7; formed C-C in C=CC(OC)OC(C)=O 389.8, C-Cl in FC(F)(F)CCl 345.5; ΔH 732.8 - 735.3 = -2.5 kJ/mol